Isomers (calculated, gas phase, 298.15 K):

C7H7NO5 (±2 kJ/mol):

| isomer | enthalpy above the lowest of these (kJ/mol) |
| --- | --- |
| CC(=O)Oc1cc(OC(C)=O)on1 | 147.7 |
| COC(=O)c1cc(CC(=O)O)no1 | 108.3 |
| COC(=O)c1nc(OC(C)=O)co1 | 62.7 |
| CC(=O)OCC(=O)OC(=O)CC#N | 13.6 |
| O=C(O)[C@H]1C(=O)NC(=O)[C@@H]1[C@H]1CO1 | 0.0 |

C5H7F3N2O (±0.9 kJ/mol):

| isomer | enthalpy above the lowest of these (kJ/mol) |
| --- | --- |
| CC(=O)N[C@H]1N[C@H]1C(F)(F)F | 1.2 |
| CC(=O)N[C@H]1N[C@@H]1C(F)(F)F | 0.0 |

C7H16O3S (±0.9 kJ/mol):

| isomer | enthalpy above the lowest of these (kJ/mol) |
| --- | --- |
| CC(C)C[C@H](O)[C@H](O)[S@@](C)=O | 11.7 |
| CC(C)C[C@H](O)[C@@H](O)[S@](C)=O | 8.9 |
| CC(C)C[C@H](O)[C@H](O)[S@](C)=O | 4.6 |
| CC(C)C[C@H](O)[C@@H](O)[S@@](C)=O | 0.0 |

C3H5BrN2O2S (±1.7 kJ/mol):

| isomer | enthalpy above the lowest of these (kJ/mol) |
| --- | --- |
| N#CCNS(=O)(=O)CBr | 16.6 |
| N#CCS(=O)(=O)NCBr | 0.0 |

C14H24N2O3S2 (±1.3 kJ/mol):

| isomer | enthalpy above the lowest of these (kJ/mol) |
| --- | --- |
| C=C[C@H]1C[C@@H](S(=O)(=O)N[C@@H]2CCCCS2)CC[C@H]1/C=N/O | 8.8 |
| C=C[C@H]1C[C@H](S(=O)(=O)N[C@@H]2CCCCS2)CC[C@H]1/C=N\O | 7.0 |
| C=C[C@H]1C[C@H](S(=O)(=O)N[C@H]2CCCCS2)CC[C@H]1/C=N\O | 6.2 |
| C=C[C@H]1C[C@@H](S(=O)(=O)N[C@H]2CCCCS2)CC[C@@H]1/C=N\O | 0.0 |

C11H9F3O3 (±1.1 kJ/mol):

| isomer | enthalpy above the lowest of these (kJ/mol) |
| --- | --- |
| O=C1OC[C@H](Oc2ccccc2)[C@@H]1C(F)(F)F | 10.0 |
| O=C1OC[C@H](Oc2ccccc2)[C@H]1C(F)(F)F | 0.0 |